Electron affinities of radicals, calculated (gas phase, 298.15 K, from a machine-learned potential, ±0.5 kcal/mol)

| radical | anion | electron affinity (kcal/mol) |
| --- | --- | --- |
| [CH2]C(=O)c1cc(F)ccn1 | [CH2-]C(=O)c1cc(F)ccn1 | 50.7 |
| [CH2]S(=O)(=O)c1cc(OC)no1 | [CH2-]S(=O)(=O)c1cc(OC)no1 | 65.0 |
| [CH2]C(=O)Oc1cnn[nH]1 | [CH2-]C(=O)Oc1cnn[nH]1 | 65.5 |
| CC(=O)OC1=CN=N[N]1 | CC(=O)Oc1cnn[n-]1 | 82.5 |